Conformers (computed, gas phase, atoms numbered as in the SMILES, hydrogens last, ±0.4 kJ/mol)

**NN/C(=N\c1nnc[nH]1)[C@@H]1SCc2ccccc2[C@@H]1C(F)(F)F**

conformer: shape | relative energy (kJ/mol)
- 1: H24-N1-N2-C3 -70°; N1-N2-C3-N4 -175°; C3-N4-C5-N6 2°; N2-C3-C10-S11 -78°; C18-C19-C20-F21 83°; hydrogen bond N2-H···N6 1.91 Å | 0.0
- 2: H24-N1-N2-C3 112°; N1-N2-C3-N4 -171°; C3-N4-C5-N6 -1°; N2-C3-C10-S11 -167°; C18-C19-C20-F21 66°; hydrogen bond N2-H···N6 1.84 Å | 6.3
- 3: H24-N1-N2-C3 124°; N1-N2-C3-N4 179°; C3-N4-C5-N6 -3°; N2-C3-C10-S11 59°; C18-C19-C20-F21 175°; hydrogen bond N2-H···N6 1.84 Å | 11.1
- 4: H24-N1-N2-C3 116°; N1-N2-C3-N4 -167°; C3-N4-C5-N6 -6°; N2-C3-C10-S11 48°; C18-C19-C20-F21 65°; hydrogen bond N2-H···N6 1.85 Å | 13.7
- 5: H24-N1-N2-C3 63°; N1-N2-C3-N4 7°; C3-N4-C5-N6 26°; N2-C3-C10-S11 16°; C18-C19-C20-F21 69°; hydrogen bond N1-H···N6 1.92 Å | 27.8

**NN/C(=N\c1nnc[nH]1)[C@@H]1SCc2ccccc2[C@H]1C(F)(F)F**

- 1: H24-N1-N2-C3 -138°; N1-N2-C3-N4 -179°; C3-N4-C5-N6 0°; N2-C3-C10-S11 -75°; C18-C19-C20-F21 177°; hydrogen bond N2-H···N6 1.86 Å | 0.0
- 2: H24-N1-N2-C3 48°; N1-N2-C3-N4 -177°; C3-N4-C5-N6 0°; N2-C3-C10-S11 -77°; C18-C19-C20-F21 60°; hydrogen bond N2-H···N6 1.88 Å | 9.0
- 3: H24-N1-N2-C3 -107°; N1-N2-C3-N4 178°; C3-N4-C5-N6 -2°; N2-C3-C10-S11 66°; C18-C19-C20-F21 -54°; hydrogen bond N2-H···N6 1.84 Å | 12.0
- 4: H24-N1-N2-C3 78°; N1-N2-C3-N4 172°; C3-N4-C5-N6 1°; N2-C3-C10-S11 72°; C18-C19-C20-F21 66°; hydrogen bond N2-H···N6 1.88 Å | 17.0

**CC(=O)Nc1n[nH]cc1Cc1nnc(N(C)C)[nH]1**

- 1: C1-C2-N4-C5 173°; C2-N4-C5-N6 -123°; C8-C9-C10-C11 67°; C9-C10-C11-N12 -107°; N13-C14-N15-C16 -145°; hydrogen bond N18-H···O3 1.90 Å | 0.0
- 2: C1-C2-N4-C5 -175°; C2-N4-C5-N6 121°; C8-C9-C10-C11 -67°; C9-C10-C11-N12 109°; N13-C14-N15-C16 -13°; hydrogen bond N18-H···O3 1.90 Å | 0.2
- 3: C1-C2-N4-C5 -178°; C2-N4-C5-N6 157°; C8-C9-C10-C11 111°; C9-C10-C11-N12 -88°; N13-C14-N15-C16 13°; hydrogen bond N18-H···O3 1.98 Å | 15.0

**CP(C)N1C(=O)CC(=O)NC1=O**

- 1: C1-P2-N4-C5 53° | 0.0
- 2: C1-P2-N4-C5 145° | 3.1

**CS[C@@]12C[C@@H](S(N)(=O)=O)C[C@@H]1[C@@H](C(=O)Nc1c[nH]nn1)CS2**

- 1: C1-S2-C3-C4 176°; C4-C5-S6-N7 60°; C5-S6-N7-H29 -117°; C11-C12-C13-O14 59°; C12-C13-N15-C16 -180° | 0.0
- 2: C1-S2-C3-C4 175°; C4-C5-S6-N7 -179°; C5-S6-N7-H29 118°; C11-C12-C13-O14 64°; C12-C13-N15-C16 179° | 1.0
- 3: C1-S2-C3-C4 60°; C4-C5-S6-N7 -179°; C5-S6-N7-H29 -119°; C11-C12-C13-O14 49°; C12-C13-N15-C16 -177° | 1.3
- 4: C1-S2-C3-C4 -66°; C4-C5-S6-N7 -64°; C5-S6-N7-H29 -115°; C11-C12-C13-O14 49°; C12-C13-N15-C16 -178° | 3.9
- 5: C1-S2-C3-C4 62°; C4-C5-S6-N7 60°; C5-S6-N7-H29 118°; C11-C12-C13-O14 125°; C12-C13-N15-C16 178° | 6.7

**CS[C@@]12C[C@@H](S(N)(=O)=O)C[C@@H]1[C@H](C(=O)Nc1c[nH]nn1)CS2**

- 1: C1-S2-C3-C4 -54°; C4-C5-S6-N7 -178°; C5-S6-N7-H29 -119°; C11-C12-C13-O14 -91°; C12-C13-N15-C16 -175° | 0.0
- 2: C1-S2-C3-C4 -58°; C4-C5-S6-N7 -180°; C5-S6-N7-H29 118°; C11-C12-C13-O14 -4°; C12-C13-N15-C16 179° | 5.4
- 3: C1-S2-C3-C4 -179°; C4-C5-S6-N7 -180°; C5-S6-N7-H29 -119°; C11-C12-C13-O14 -95°; C12-C13-N15-C16 -176° | 5.7
- 4: C1-S2-C3-C4 -179°; C4-C5-S6-N7 59°; C5-S6-N7-H29 -115°; C11-C12-C13-O14 -114°; C12-C13-N15-C16 -177° | 6.8
- 5: C1-S2-C3-C4 -57°; C4-C5-S6-N7 64°; C5-S6-N7-H29 -125°; C11-C12-C13-O14 14°; C12-C13-N15-C16 -179° | 8.1